Calculated torsional profiles (isolated molecules, the rest relaxed at each angle, atoms numbered as in the SMILES, hydrogens last, ±0.004 eV)

Clc1ccc([C@@H]2C=CCC2)cc1

C4-C5-C6-C7 angle (degrees)  torsional energy (eV)
0                            0.034
60                           0.010
120                          0.095
180                          0.033
240                          0.010
300                          0.093

N=C=NC[N+](=O)[O-]

C2-N3-C4-N5 angle (degrees)  torsional energy (eV)
0                            0.025
60                           0.005
120                          0.091
180                          0.130
240                          0.091
300                          0.005

C/C=N/C(C)=O

C2-N3-C4-C5 angle (degrees)  torsional energy (eV)
0                            0.241
60                           0.112
120                          0.008
180                          0.053
240                          0.008
300                          0.112

C#CC/C=C/C=O

C4-C5-C6-O7 angle (degrees)  torsional energy (eV)
0                            0.092
60                           0.238
120                          0.230
180                          0.000
240                          0.230
300                          0.238

CC(C)C#CCO

C5-C6-O7-H17 angle (degrees)  torsional energy (eV)
0                             0.021
60                            0.004
120                           0.094
180                           0.071
240                           0.094
300                           0.004